Computed geometry (isolated molecules, Å, at the energy minimum):

28
C8H17NO2
H -0.95 -0.80 1.25
N -2.74 0.02 0.65
O 1.00 -1.61 -0.21
H -0.48 -2.85 -0.68
H -3.58 0.03 -1.31
C 1.67 -0.41 -0.58
H 3.48 -1.14 0.25
H 0.11 -1.84 -2.05
H 2.53 -0.15 1.36
C -2.22 1.38 0.60
H -2.17 -1.96 0.63
O -1.14 -0.91 -0.81
C -0.13 -1.86 -0.98
H 4.11 0.97 -1.04
H 3.42 2.06 1.73
C 3.85 2.03 0.74
H -1.84 1.65 -0.39
C -1.73 -0.96 0.50
C 2.87 -0.24 0.33
H -3.00 2.08 0.88
H 0.99 0.45 -0.49
C -3.85 -0.16 -0.27
H -4.23 -1.17 -0.18
H 1.98 -0.48 -1.63
H 4.43 2.88 0.41
H -4.65 0.53 0.01
C 3.67 0.97 -0.05
H -1.40 1.48 1.32
SMILES: C=CCCOCOCN(C)C

23
C6H14O2Si
C 2.76 0.88 0.67
H -0.58 -2.76 -0.17
H -0.70 -1.54 -2.24
H 3.40 0.83 -0.20
H -1.79 -0.75 2.66
H -0.98 1.40 -0.27
C -0.26 1.47 -1.09
H 3.11 0.42 1.58
O 0.06 0.17 -1.56
H -2.92 -2.70 1.80
H 0.19 -1.30 0.45
O -1.64 -1.00 -0.49
H 0.94 1.51 1.49
C -1.05 -0.65 -1.71
H -0.72 2.04 -1.91
Si -1.61 -2.05 1.98
C 1.57 1.48 0.61
C -0.77 -1.80 0.32
H 1.75 2.11 -1.42
C 1.02 2.13 -0.62
H 0.79 3.18 -0.41
H -1.84 -0.15 -2.28
H -0.74 -2.92 2.81
SMILES: C=CCCOCOC[SiH3]

33
C13H15F3O2
C -1.73 -0.43 2.16
H 1.02 3.29 -1.43
H -2.67 -0.94 2.00
C -1.77 0.91 1.43
O -0.60 1.63 1.77
H -2.65 1.48 1.75
O -0.46 3.06 -0.09
H -1.72 -2.98 1.13
C -0.61 2.94 1.30
C 0.90 1.22 -0.93
C -0.74 -2.52 1.22
F -0.07 -3.46 -2.17
H -0.78 -1.11 -2.75
F 1.91 -3.62 -1.33
H -1.64 -0.22 3.23
C -0.08 0.66 -1.75
C -0.01 -0.67 -2.13
H 1.58 2.90 0.20
H 2.73 0.85 0.13
C 2.05 -0.91 -0.90
H 2.87 -1.52 -0.56
H 0.40 -0.86 1.78
C 0.82 2.67 -0.55
F 1.65 -3.00 -3.38
H -1.56 3.43 1.53
H -0.92 1.27 -2.07
C 1.06 -1.45 -1.70
C -0.59 -1.29 1.71
C 1.14 -2.88 -2.14
C 1.97 0.43 -0.52
H 0.21 3.45 1.81
H 0.11 -3.11 0.90
H -1.83 0.75 0.35
SMILES: C=CCCOCOCc1ccc(C(F)(F)F)cc1

32
C12H15NO4
C 0.66 1.08 2.11
H -1.56 -2.73 -2.26
O -0.01 2.93 3.31
C -0.54 0.44 2.38
H 2.59 1.01 1.22
C 0.27 -1.48 1.16
H -1.17 -0.24 -0.78
H -1.66 -1.36 2.08
C -0.73 -0.84 1.90
C -0.65 2.16 -1.93
C 1.68 0.48 1.40
H 2.25 -1.30 0.34
H -0.29 -3.53 1.39
O 0.05 -1.48 -1.91
C 0.10 0.88 -2.10
C 0.01 -2.85 0.60
O -1.06 -2.83 -0.34
C -0.64 -2.67 -1.67
C 1.48 -0.81 0.93
N 0.85 2.46 2.58
H -1.52 2.31 -2.56
C -0.76 -0.32 -1.79
H 0.54 2.99 -0.39
H -1.31 0.96 2.95
H 0.05 -3.47 -1.95
O 1.85 3.05 2.21
H 0.47 0.79 -3.13
H 0.97 0.87 -1.44
H -0.90 4.01 -0.94
H -1.61 -0.39 -2.49
C -0.32 3.10 -1.04
H 0.92 -3.24 0.13
SMILES: C=CCCOCOCc1ccc([N+](=O)[O-])cc1

30
C12H16O2
H 0.57 1.20 -2.47
C 0.12 2.52 1.22
H -2.08 1.62 1.89
C -2.38 -0.41 0.30
H 3.83 -1.30 -2.04
C -0.44 -2.38 0.46
O 0.06 2.04 -0.09
H 2.05 1.89 -0.58
H 0.41 -1.19 2.03
C -1.31 0.90 2.16
H 1.08 2.99 1.43
H -3.13 0.37 0.22
C 0.84 0.49 -1.69
H 1.72 -0.93 -3.12
H -1.49 0.57 3.19
C -2.44 -1.51 -0.55
C 1.93 -0.41 -2.19
H 0.33 -3.14 0.52
C 1.18 1.24 -0.43
C -0.39 -1.28 1.31
H -1.50 -3.35 -1.13
H -0.06 -0.11 -1.50
H 1.41 0.54 0.38
C -1.47 -2.50 -0.47
C 3.11 -0.63 -1.60
H 3.38 -0.15 -0.67
C -1.36 -0.28 1.23
O -0.03 1.54 2.20
H -3.24 -1.59 -1.27
H -0.69 3.26 1.29
SMILES: C=CCCOCOCc1ccccc1